One bond to hydrogen stretched or pressed: calculated positions (Å) and forces (meV/Å, ±9); atoms in the order of the SMILES, hydrogens last

molecule,bond,relaxed length (Å),length (Å),"force on H, away from its neighbour (meV/Å)",energy above the relaxed shape (meV)
C/N=C(\CN)C(C)=O,N5–H15,1.011,1.112,-3231,181

# C/N=C(\CN)C(C)=O

Positions:
C1 0.935 0.858 1.965
N2 -0.023 0.065 1.220
C3 -0.137 0.177 -0.045
C4 0.633 1.061 -1.000
N5 1.616 0.337 -1.805
C6 -1.151 -0.736 -0.695
C7 -1.993 -1.611 0.187
O8 -1.256 -0.739 -1.906
H9 1.675 1.385 1.363
H10 1.450 0.198 2.659
H11 0.386 1.585 2.563
H12 -0.077 1.522 -1.684
H13 1.134 1.862 -0.466
H14 2.254 -0.176 -1.210
H15 1.085 -0.406 -2.440
H16 -1.357 -2.241 0.804
H17 -2.577 -0.997 0.870
H18 -2.645 -2.214 -0.437

Forces:
C1 -25 21 3
N2 18 -9 45
C3 10 32 -38
C4 -94 -124 -50
N5 -1390 -1887 -1890
C6 -13 -1 15
C7 16 -16 -38
O8 -26 -8 -17
H9 7 3 -8
H10 -2 -11 5
H11 7 -13 -8
H12 4 -2 13
H13 36 15 0
H14 -46 -112 -10
H15 1507 2097 1946
H16 4 -3 7
H17 -11 9 16
H18 -1 8 8